Calculated reaction energies (isolated molecules, 298.15 K, machine-learned potential, ±2 kJ/mol):

reaction: ΔH (kJ/mol), Gibbs energy of reaction (kJ/mol), log10 K
COCC(C)(C)C#N + water (O) -> COCC(C)(C)C(N)=O: -77.4, -27.7, 4.8
COCC(C)(C)C#N + chlorine (ClCl) -> COC(Cl)C(C)(C)C#N + hydrogen chloride (Cl): -136.7, -132.7, 23.3
NC1COC(Br)C1 + chlorine (ClCl) -> NC1CC(Br)OC1Cl + hydrogen chloride (Cl): -134.4, -132.3, 23.2
NC1COC(Br)C1 + ammonia (N) -> NC1COC(N)C1 + hydrogen bromide (Br): 4.1, 6.7, -1.2
CC(=O)OC1C=CC=C1 + ethylene (C=C) -> CC(=O)OC1C2C=CC1CC2: -134.7, -76.2, 13.3
CC(=O)OC1C=CC=C1 + hydrogen ([H][H]) -> CC(=O)OC1C=CCC1: -125.7, -89.3, 15.6
FN1C=CC=CC1 + bromine (BrBr) -> FN1C=CC(Br)C(Br)C1: -110.7, -63.1, 11.1
FN1C=CC=CC1 + hydrogen ([H][H]) -> FN1CC=CCC1: -115.6, -78.0, 13.7
FC(F)(F)COCS + chlorine (ClCl) -> FC(F)(F)COC(S)Cl + hydrogen chloride (Cl): -120.6, -117.7, 20.6
FC(F)(F)COCS + methane (C) -> CCOCS + fluoroform (FC(F)F): 20.7, 12.3, -2.2
FC(F)COC1CN1 + chlorine (ClCl) -> FC(F)(Cl)COC1CN1 + hydrogen chloride (Cl): -123.4, -119.3, 20.9
FC(F)COC1CN1 + chlorine (ClCl) -> FC(F)COC1NC1Cl + hydrogen chloride (Cl): -120.9, -119.8, 21.0
CC(C)(C)COCC=O + hydroxylamine (NO) -> CC(C)(C)COCC=NO + water (O): -56.3, -47.2, 8.3
CC(C)(C)COCC=O + hydrogen ([H][H]) -> CC(C)(C)COCCO: -85.6, -46.2, 8.1
C=CCC(F)CO + bromine (BrBr) -> OCC(F)CC(Br)CBr: -119.5, -71.0, 12.4
C=CCC(F)CO + chlorine (ClCl) -> C=CCC(F)C(O)Cl + hydrogen chloride (Cl): -135.5, -131.1, 23.0
CP(C)C1=NOCC1 + chlorine (ClCl) -> CP(C)C1=NOC(Cl)C1 + hydrogen chloride (Cl): -139.2, -135.8, 23.8
CP(C)C1=NOCC1 + chlorine (ClCl) -> CP(C)C1=NOCC1Cl + hydrogen chloride (Cl): -117.6, -113.3, 19.9
C=C(C)CNC(=O)CN + 1,3-butadiene (C=CC=C) -> CC1(CNC(=O)CN)CC=CCC1: -164.2, -98.4, 17.2
C=C(C)CNC(=O)CN + hydrogen chloride (Cl) -> CC(CCl)CNC(=O)CN: -58.6, -11.1, 2.0
C=CCC=CCCl + water (O) -> OCCCC=CCCl: -35.9, 11.4, -2.0
C=CCC=CCCl + hydrogen ([H][H]) -> C=CCCCCCl: -122.1, -84.4, 14.8
C=CC=C(F)C(=O)CF + bromine (BrBr) -> O=C(CF)C(F)=CC(Br)CBr: -92.1, -45.6, 8.0
C=CC=C(F)C(=O)CF + 1,3-butadiene (C=CC=C) -> C=CC1CC=CCC1(F)C(=O)CF: -160.4, -97.7, 17.1